## Electron affinities of radicals, calculated (gas phase, 298.15 K, from a machine-learned potential, ±0.4 kcal/mol)

radical: anion; electron affinity (kcal/mol)
[CH2]S(=O)(=O)[SiH2]C: [CH2-]S(=O)(=O)[SiH2]C; 55.9
C[SiH2][S]: C[SiH2][S-]; 67.5